**Calculated reaction energies (isolated molecules, 298.15 K, from a machine-learned potential, ±0.8 kcal/mol)**

reaction                                                                                                       type                                             reaction enthalpy (kcal/mol)  Gibbs energy of reaction (kcal/mol)
COc1ccc(C(C)(O)O)cc1 + methane (C) → CC(O)O + COc1ccc(C)cc1                                                    exchange of groups with methane                  6.6                           3.4
COc1ccc(C(C)(O)O)cc1 → C=C(O)c1ccc(OC)cc1 + water (O)                                                          loss of water                                    15.1                          3.7
COc1ccc(C(C)(O)O)cc1 + chlorine (ClCl) → CC(O)(O)c1ccc(OCCl)cc1 + hydrogen chloride (Cl)                       chlorination of a saturated carbon               -30.1                         -29.4
COc1ccc(C(C)(O)O)cc1 + nitric acid (O[N+](=O)[O-]) → COc1ccc(C(C)(O)O)c([N+](=O)[O-])c1 + water (O)            nitration of the aromatic ring with nitric acid  -26.6                         -24.2
COc1ccc(C(C)(O)O)cc1 + nitric acid (O[N+](=O)[O-]) → COc1ccc(C(C)(O)O)cc1[N+](=O)[O-] + water (O)              nitration of the aromatic ring with nitric acid  -25.0                         -23.7
COc1ccc(C(C)(O)O)cc1 + chlorine (ClCl) → COc1ccc(C(C)(O)O)c(Cl)c1 + hydrogen chloride (Cl)                     chlorination of the aromatic ring                -26.2                         -25.4
COc1ccc(C(C)(O)O)cc1 + chlorine (ClCl) → COc1ccc(C(C)(O)O)cc1Cl + hydrogen chloride (Cl)                       chlorination of the aromatic ring                -27.7                         -27.1
COc1ccc(C(C)(O)O)cc1 + chlorine (ClCl) → COc1ccc(C(O)(O)CCl)cc1 + hydrogen chloride (Cl)                       chlorination of a saturated carbon               -28.3                         -27.6
COc1ccc(C(O)(O)CO)cc1 + chlorine (ClCl) → COc1ccc(C(O)(O)CO)cc1Cl + hydrogen chloride (Cl)                     chlorination of the aromatic ring                -27.6                         -26.9
COc1ccc(C(O)(O)CO)cc1 + methane (C) → COc1ccc(C)cc1 + OCC(O)O                                                  exchange of groups with methane                  7.9                           4.6
COc1ccc(C(O)(O)CO)cc1 → COc1ccc(C(O)(O)C=O)cc1 + hydrogen ([H][H])                                             loss of hydrogen from the alcohol                22.0                          12.9
COc1ccc(C(O)(O)CO)cc1 → COc1ccc(C(O)=CO)cc1 + water (O)                                                        loss of water                                    14.9                          3.0
COc1ccc(C(O)(O)CO)cc1 + nitric acid (O[N+](=O)[O-]) → COc1ccc(C(O)(O)CO)c([N+](=O)[O-])c1 + water (O)          nitration of the aromatic ring with nitric acid  -25.4                         -23.0
COc1ccc(C(O)(O)CO)cc1 + chlorine (ClCl) → COc1ccc(C(O)(O)CO)c(Cl)c1 + hydrogen chloride (Cl)                   chlorination of the aromatic ring                -26.0                         -25.1
COc1ccc(C(O)(O)CO)cc1 + chlorine (ClCl) → COc1ccc(C(O)(O)C(O)Cl)cc1 + hydrogen chloride (Cl)                   chlorination of a saturated carbon               -31.4                         -30.5
COc1ccc(C(O)(O)CO)cc1 + methane (C) → methanol (CO) + COc1ccc(C(C)(O)O)cc1                                     exchange of groups with methane                  8.5                           6.2
COc1ccc(C(O)(O)CP(C)C)cc1 + chlorine (ClCl) → CP(C)CC(O)(O)c1ccc(OCCl)cc1 + hydrogen chloride (Cl)             chlorination of a saturated carbon               -30.1                         -29.2
COc1ccc(C(O)(O)CP(C)C)cc1 + methane (C) → COc1ccc(C(C)(O)O)cc1 + CP(C)C                                        exchange of groups with methane                  3.4                           1.2
COc1ccc(C(O)(O)CP(C)C)cc1 + nitric acid (O[N+](=O)[O-]) → COc1ccc(C(O)(O)CP(C)C)cc1[N+](=O)[O-] + water (O)    nitration of the aromatic ring with nitric acid  -23.0                         -21.4
COc1ccc(C(O)(O)CP(C)C)cc1 + chlorine (ClCl) → COc1ccc(C(O)(O)C(Cl)P(C)C)cc1 + hydrogen chloride (Cl)           chlorination of a saturated carbon               -27.5                         -26.4
COc1ccc(C(O)(O)CP(C)C)cc1 + chlorine (ClCl) → COc1ccc(C(O)(O)CP(C)C)c(Cl)c1 + hydrogen chloride (Cl)           chlorination of the aromatic ring                -26.5                         -25.5
COc1ccc(C(O)(O)CP(C)C)cc1 → COc1ccc(C(O)=CP(C)C)cc1 + water (O)                                                loss of water                                    10.9                          -1.0
COc1ccc(C(O)(O)CP(C)C)cc1 + methane (C) → COc1ccc(C)cc1 + CP(C)CC(O)O                                          exchange of groups with methane                  7.4                           3.7
COc1ccc(C(O)(O)CP(C)C)cc1 + nitric acid (O[N+](=O)[O-]) → COc1ccc(C(O)(O)CP(C)C)c([N+](=O)[O-])c1 + water (O)  nitration of the aromatic ring with nitric acid  -26.0                         -23.7
COc1ccc(CC(O)(O)SC)cc1 + methane (C) → COc1ccc(C)cc1 + CSC(C)(O)O                                              exchange of groups with methane                  4.4                           1.0
COc1ccc(CC(O)(O)SC)cc1 + nitric acid (O[N+](=O)[O-]) → COc1ccc(CC(O)(O)SC)cc1[N+](=O)[O-] + water (O)          nitration of the aromatic ring with nitric acid  -24.4                         -23.0
COc1ccc(CC(O)(O)SC)cc1 + nitric acid (O[N+](=O)[O-]) → COc1ccc(CC(O)(O)SC)c([N+](=O)[O-])c1 + water (O)        nitration of the aromatic ring with nitric acid  -29.2                         -26.5
COc1ccc(CC(O)(O)SC)cc1 + chlorine (ClCl) → COc1ccc(CC(O)(O)SC)cc1Cl + hydrogen chloride (Cl)                   chlorination of the aromatic ring                -27.5                         -26.8
COc1ccc(CC(O)(O)SC)cc1 + chlorine (ClCl) → COc1ccc(CC(O)(O)SC)c(Cl)c1 + hydrogen chloride (Cl)                 chlorination of the aromatic ring                -29.5                         -28.2
COc1ccc(CC(O)(O)SC)cc1 + chlorine (ClCl) → CSC(O)(O)Cc1ccc(OCCl)cc1 + hydrogen chloride (Cl)                   chlorination of a saturated carbon               -30.0                         -29.0
COc1ccc(CC(O)(O)SC)cc1 + chlorine (ClCl) → COc1ccc(CC(O)(O)SCCl)cc1 + hydrogen chloride (Cl)                   chlorination of a saturated carbon               -27.7                         -26.4
COc1ccc(CC(O)(O)SC)cc1 → COc1ccc(C=C(O)SC)cc1 + water (O)                                                      loss of water                                    13.6                          1.7
CP(C)C(C)(O)O + chlorine (ClCl) → CP(CCl)C(C)(O)O + hydrogen chloride (Cl)                                     chlorination of a saturated carbon               -27.8                         -26.8
CP(C)C(C)(O)O → C=C(O)P(C)C + water (O)                                                                        loss of water                                    14.3                          2.8
CP(C)C(C)(O)O + chlorine (ClCl) → CP(C)C(O)(O)CCl + hydrogen chloride (Cl)                                     chlorination of a saturated carbon               -27.8                         -27.1
CP(C)C(C)(O)O + methane (C) → ethane (CC) + CP(C)C(O)O                                                         exchange of groups with methane                  7.4                           6.1
CP(C)C(O)(O)CO + methane (C) → methanol (CO) + CP(C)C(C)(O)O                                                   exchange of groups with methane                  7.6                           5.2
CP(C)C(O)(O)CO + methane (C) → ethanol (CCO) + CP(C)C(O)O                                                      exchange of groups with methane                  9.3                           6.3
CP(C)C(O)(O)CO + chlorine (ClCl) → CP(CCl)C(O)(O)CO + hydrogen chloride (Cl)                                   chlorination of a saturated carbon               -25.8                         -24.7
CP(C)C(O)(O)CO + chlorine (ClCl) → CP(C)C(O)(O)C(O)Cl + hydrogen chloride (Cl)                                 chlorination of a saturated carbon               -32.1                         -31.1
CP(C)C(O)(O)CO → CP(C)C(O)(O)C=O + hydrogen ([H][H])                                                           loss of hydrogen from the alcohol                20.3                          11.2
CP(C)C(O)(O)CO → CP(C)C(O)=CO + water (O)                                                                      loss of water                                    10.9                          -1.1